Heats of reaction (calculated, gas phase, 298.15 K, ±3 kJ/mol):

reaction: type; ΔH (kJ/mol); Gibbs energy of reaction (kJ/mol); log10 K
O=CC1CCC([N+](=O)[O-])CC1 + methanol (CO) -> COC(O)C1CCC([N+](=O)[O-])CC1: addition of methanol to the carbonyl group; -53; 1; -0.2
O=CC1CCC([N+](=O)[O-])CC1 + chlorine (ClCl) -> O=CC1CCC(Cl)([N+](=O)[O-])CC1 + hydrogen chloride (Cl): chlorination of a saturated carbon; -112; -107; 18.8
O=C(O)Nc1ncc(O)c(NC(=O)c2ccc(F)c3sncc23)n1 + water (O) -> Nc1ncc(O)c(NC(=O)c2ccc(F)c3sncc23)n1 + O=C(O)O: hydrolysis of the C(=O)-N bond; 15; 8; -1.4
NCC(C=O)Cc1cccs1 + nitric acid (O[N+](=O)[O-]) -> NCC(C=O)Cc1ccc([N+](=O)[O-])s1 + water (O): nitration of the aromatic ring with nitric acid; -106; -101; 17.8
NCC(C=O)Cc1cccs1 + hydrogen cyanide (C#N) -> N#CC(O)C(CN)Cc1cccs1: addition of hydrogen cyanide to the carbonyl group; -69; -20; 3.5
O=C(O)C1CCN(CO)C(=O)C1 + chlorine (ClCl) -> O=C1CC(Cl)(C(=O)O)CCN1CO + hydrogen chloride (Cl): chlorination of a saturated carbon; -116; -112; 19.6
O=C(O)C1CCN(CO)C(=O)C1 -> O=CN1CCC(C(=O)O)CC1=O + hydrogen ([H][H]): loss of hydrogen from the alcohol; 42; 5; -0.9
COCC(N)C(=O)NCC(=O)O + methane (C) -> CC(=O)NCC(=O)O + COCCN: exchange of groups with methane; 31; 12; -2.1
COCC(N)C(=O)NCC(=O)O + methane (C) -> CCNC(=O)C(N)COC + formic acid (O=CO): exchange of groups with methane; 37; 24; -4.2
NC(=O)COC(=O)C(O)Cc1ccccc1 + methane (C) -> acetamide (CC(N)=O) + COC(=O)C(O)Cc1ccccc1: exchange of groups with methane; 18; -1; 0.2
NC(=O)COC(=O)C(O)Cc1ccccc1 + water (O) -> NC(=O)CO + O=C(O)C(O)Cc1ccccc1: hydrolysis of the C(=O)-O bond; 14; 1; -0.2
CS(=O)(=O)c1c[nH]c(Br)n1 + chlorine (ClCl) -> CS(=O)(=O)c1nc(Br)[nH]c1Cl + hydrogen chloride (Cl): chlorination of the aromatic ring; -95; -93; 16.3
CS(=O)(=O)c1c[nH]c(Br)n1 + chlorine (ClCl) -> O=S(=O)(CCl)c1c[nH]c(Br)n1 + hydrogen chloride (Cl): chlorination of a saturated carbon; -97; -94; 16.5
C[Si](C)(CC#N)c1[nH]nnc1Nc1ccccc1C(N)=O + chlorine (ClCl) -> C[Si](C)(CC#N)c1[nH]nnc1Nc1ccc(Cl)cc1C(N)=O + hydrogen chloride (Cl): chlorination of the aromatic ring; -121; -118; 20.7
C[Si](C)(CC#N)c1[nH]nnc1Nc1ccccc1C(N)=O + nitric acid (O[N+](=O)[O-]) -> C[Si](C)(CC#N)c1[nH]nnc1Nc1ccc([N+](=O)[O-])cc1C(N)=O + water (O): nitration of the aromatic ring with nitric acid; -131; -126; 22.2
C=C(C=Cc1ccccc1)[Si](C)(C)C + hydrogen bromide (Br) -> C=C(CC(Br)c1ccccc1)[Si](C)(C)C: addition of hydrogen bromide to the C=C bond; -45; 3; -0.6
C=C(C=Cc1ccccc1)[Si](C)(C)C + methane (C) -> C=CC(=C)[Si](C)(C)C + toluene (Cc1ccccc1): exchange of groups with methane; 33; 20; -3.6
NCC(=O)OCC(N)=O + chlorine (ClCl) -> NC(=O)COC(=O)C(N)Cl + hydrogen chloride (Cl): chlorination of a saturated carbon; -135; -128; 22.4
NCC(=O)OCC(N)=O + water (O) -> ammonia (N) + NCC(=O)OCC(=O)O: hydrolysis of the C(=O)-N bond; 8; 11; -1.9
CN(C)CC=CCC=O + hydrogen bromide (Br) -> CN(C)CCC(Br)CC=O: addition of hydrogen bromide to the C=C bond; -71; -24; 4.2
CN(C)CC=CCC=O + hydrogen cyanide (C#N) -> CN(C)CC=CCC(O)C#N: addition of hydrogen cyanide to the carbonyl group; -74; -21; 3.6
C=CCOC(=O)NCCc1ccccc1 + water (O) -> O=C(NCCc1ccccc1)OCCCO: addition of water to the C=C bond; -40; 7; -1.3
C=CCOC(=O)NCCc1ccccc1 + 1,3-butadiene (C=CC=C) -> O=C(NCCc1ccccc1)OCC1CC=CCC1: Diels-Alder reaction with 1,3-butadiene; -173; -108; 18.9